Relaxed molecules: calculated positions (Å); atoms in the order of the SMILES, hydrogens last

O1: at (2.387, 1.683, -2.169)
C2: at (2.398, 0.568, -1.739)
C3: at (3.454, -0.467, -2.025)
C4: at (4.652, 0.150, -2.711)
Cl5: at (5.629, 1.092, -1.553)
O6: at (1.342, 0.204, -0.938)
N7: at (1.378, -1.140, -0.530)
C8: at (0.367, -1.450, 0.193)
C9: at (-0.803, -0.704, 0.671)
C10: at (-1.049, 0.659, 0.466)
C11: at (-2.204, 1.240, 0.974)
C12: at (-3.121, 0.475, 1.681)
C13: at (-4.370, 1.089, 2.243)
F14: at (-5.454, 0.378, 1.909)
F15: at (-4.562, 2.337, 1.810)
F16: at (-4.334, 1.132, 3.581)
C17: at (-2.888, -0.880, 1.897)
C18: at (-1.736, -1.457, 1.396)
H19: at (3.004, -1.227, -2.669)
H20: at (3.741, -0.976, -1.109)
H21: at (5.302, -0.621, -3.110)
H22: at (4.353, 0.833, -3.499)
H23: at (0.411, -2.491, 0.495)
H24: at (-0.348, 1.264, -0.084)
H25: at (-2.391, 2.291, 0.811)
H26: at (-3.605, -1.473, 2.447)
H27: at (-1.554, -2.511, 1.561)

Bonds of each atom but hydrogen, with their lengths:
O1: C2 1.195
C2: O1 1.195, C3 1.506, O6 1.374
C3: C2 1.506, C4 1.512, H19 1.093, H20 1.087
C4: C3 1.512, Cl5 1.784, H21 1.085, H22 1.085
Cl5: C4 1.784
O6: C2 1.374, N7 1.405
N7: O6 1.405, C8 1.281
C8: N7 1.281, C9 1.468, H23 1.085
C9: C8 1.468, C10 1.400, C18 1.401
C10: C9 1.400, C11 1.389, H24 1.077
C11: C10 1.389, C12 1.388, H25 1.080
C12: C11 1.388, C13 1.501, C17 1.392
C13: C12 1.501, F14 1.339, F15 1.335, F16 1.339
F14: C13 1.339
F15: C13 1.335
F16: C13 1.339
C17: C12 1.392, C18 1.382, H26 1.081
C18: C9 1.401, C17 1.382, H27 1.082

Double bonds: O1=C2, N7=C8
Aromatic bonds: C9:C10, C9:C18, C10:C11, C11:C12, C12:C17, C17:C18

N7=C8 Z: O6 and C9 on the same side

SMILES: O=C(CCCl)O/N=C\c1ccc(C(F)(F)F)cc1

---

C1: at (-2.258, -1.372, -3.778)
O2: at (-2.397, -0.262, -2.913)
C3: at (-1.739, -0.324, -1.724)
C4: at (-0.960, -1.397, -1.312)
C5: at (-0.323, -1.340, -0.069)
C6: at (-0.458, -0.243, 0.765)
C7: at (0.243, -0.188, 2.095)
N8: at (1.162, 0.946, 2.135)
C9: at (2.399, 0.693, 2.312)
Si10: at (3.636, 2.102, 2.348)
C11: at (-1.251, 0.827, 0.335)
C12: at (-1.884, 0.790, -0.893)
H13: at (-1.213, -1.527, -4.055)
H14: at (-2.837, -1.135, -4.664)
H15: at (-2.649, -2.282, -3.319)
H16: at (-0.830, -2.270, -1.934)
H17: at (0.290, -2.177, 0.244)
H18: at (-0.486, -0.034, 2.893)
H19: at (0.764, -1.134, 2.284)
H20: at (2.735, -0.348, 2.438)
H21: at (2.929, 3.376, 2.154)
H22: at (4.638, 1.897, 1.281)
H23: at (4.343, 2.094, 3.644)
H24: at (-1.357, 1.696, 0.969)
H25: at (-2.497, 1.612, -1.234)

Bonds of each atom but hydrogen, with their lengths:
C1: O2 1.414, H13 1.092, H14 1.085, H15 1.092
O2: C1 1.414, C3 1.360
C3: O2 1.360, C4 1.388, C12 1.397
C4: C3 1.388, C5 1.398, H16 1.080
C5: C4 1.398, C6 1.385, H17 1.084
C6: C5 1.385, C7 1.504, C11 1.400
C7: C6 1.504, N8 1.460, H18 1.092, H19 1.096
N8: C7 1.460, C9 1.275
C9: N8 1.275, Si10 1.875, H20 1.101
Si10: C9 1.875, H21 1.470, H22 1.478, H23 1.476
C11: C6 1.400, C12 1.382, H24 1.081
C12: C3 1.397, C11 1.382, H25 1.081

Double bond: N8=C9
Aromatic bonds: C3:C4, C3:C12, C4:C5, C5:C6, C6:C11, C11:C12

N8=C9 E: C7 and Si10 on opposite sides

SMILES: COc1ccc(C/N=C/[SiH3])cc1

---

C1: at (-1.714, -1.922, -3.655)
O2: at (-1.227, -1.780, -2.316)
C3: at (-0.454, -0.698, -2.117)
O4: at (-0.168, 0.078, -2.993)
C5: at (-0.048, -0.572, -0.671)
C6: at (-1.169, 0.137, 0.099)
C7: at (-0.795, 0.312, 1.565)
C8: at (0.515, 1.076, 1.701)
C9: at (0.910, 1.233, 3.144)
O10: at (0.480, 0.595, 4.069)
O11: at (1.856, 2.184, 3.303)
C12: at (1.640, 0.367, 0.934)
C13: at (1.265, 0.186, -0.531)
H14: at (-2.326, -1.065, -3.926)
H15: at (-2.304, -2.831, -3.656)
H16: at (-0.884, -1.999, -4.353)
H17: at (0.058, -1.582, -0.265)
H18: at (-2.095, -0.433, 0.013)
H19: at (-1.342, 1.116, -0.358)
H20: at (-0.684, -0.663, 2.042)
H21: at (-1.589, 0.832, 2.101)
H22: at (0.405, 2.081, 1.284)
H23: at (2.069, 2.199, 4.245)
H24: at (2.565, 0.938, 1.020)
H25: at (1.814, -0.609, 1.395)
H26: at (2.060, -0.342, -1.058)
H27: at (1.161, 1.160, -1.015)

Bonds of each atom but hydrogen, with their lengths:
C1: O2 1.432, H14 1.087, H15 1.084, H16 1.087
O2: C1 1.432, C3 1.345
C3: O2 1.345, O4 1.205, C5 1.507
O4: C3 1.205
C5: C3 1.507, C6 1.534, C13 1.523, H17 1.094
C6: C5 1.534, C7 1.523, H18 1.091, H19 1.094
C7: C6 1.523, C8 1.523, H20 1.091, H21 1.090
C8: C7 1.523, C9 1.504, C12 1.535, H22 1.094
C9: C8 1.504, O10 1.203, O11 1.351
O10: C9 1.203
O11: C9 1.351, H23 0.966
C12: C8 1.535, C13 1.523, H24 1.090, H25 1.093
C13: C5 1.523, C12 1.523, H26 1.090, H27 1.093

Double bonds: C3=O4, C9=O10

C8 [C@@H]: H22, C9, C12 clockwise seen from C7

SMILES: COC(=O)[C@@H]1CC[C@@H](C(=O)O)CC1

---

C1: at (-2.060, -0.009, 2.799)
S2: at (-1.856, 0.245, 1.027)
C3: at (-0.200, 0.880, 1.030)
C4: at (0.967, -0.046, 1.285)
C5: at (0.746, 0.519, -0.087)
C6: at (0.345, -0.379, -1.233)
C7: at (-0.453, 0.402, -2.270)
C8: at (1.586, -1.005, -1.857)
H9: at (-1.299, -0.690, 3.172)
H10: at (-3.043, -0.448, 2.950)
H11: at (-2.006, 0.936, 3.335)
H12: at (-0.111, 1.886, 1.417)
H13: at (0.727, -1.091, 1.421)
H14: at (1.783, 0.325, 1.887)
H15: at (1.408, 1.326, -0.379)
H16: at (-0.287, -1.175, -0.834)
H17: at (0.149, 1.215, -2.680)
H18: at (-0.753, -0.243, -3.097)
H19: at (-1.352, 0.835, -1.832)
H20: at (2.151, -1.578, -1.121)
H21: at (1.316, -1.672, -2.676)
H22: at (2.244, -0.233, -2.258)

Bonds of each atom but hydrogen, with their lengths:
C1: S2 1.802, H9 1.087, H10 1.087, H11 1.088
S2: C1 1.802, C3 1.774
C3: S2 1.774, C4 1.511, C5 1.508, H12 1.082
C4: C3 1.511, C5 1.500, H13 1.081, H14 1.080
C5: C3 1.508, C4 1.500, C6 1.510, H15 1.084
C6: C5 1.510, C7 1.524, C8 1.524, H16 1.092
C7: C6 1.524, H17 1.092, H18 1.091, H19 1.090
C8: C6 1.524, H20 1.091, H21 1.090, H22 1.091

SMILES: CS[C@H]1C[C@H]1C(C)C